Computed isomers (gas phase, 298.15 K, from a machine-learned potential, ±0.2 kcal/mol)

C7H9NO4

isomer: ΔH relative to the lowest isomer listed (kcal/mol)
C=CCCC(=O)/C=C(\O)[N+](=O)[O-]: 0.0
C=CCCC(=O)/C=C(/O)[N+](=O)[O-]: 9.0

C10H13N

Cc1ccc([C@@H]2C[N@@]2C)cc1: 0.0
Cc1ccc([C@@H]2C[N@]2C)cc1: 3.1